**Calculated reaction energies (gas phase, 298.15 K, ±4 kJ/mol)**

reaction: type; ΔH (kJ/mol); ΔG (kJ/mol)
- ONc1c(B(O)O)c2cnccc2c2[nH]nnc12 + ClCl -> ONc1c(B(O)O)c2cncc(Cl)c2c2[nH]nnc12 + Cl: chlorination of the aromatic ring; -123; -121